## Electron affinities of radicals (calculated, gas phase, 298.15 K, from a machine-learned potential, ±0.5 kcal/mol)

radical: anion; electron affinity (kcal/mol)
CO[C](N)C(=O)NCC(C)=O: CO[C-](N)C(=O)NCC(C)=O; 27.2
COC([NH])C(=O)NCC(C)=O: COC([NH-])C(=O)NCC(C)=O; 46.6
COC(N)C(=O)[N]CC(C)=O: COC(N)C(=O)[N-]CC(C)=O; 77.8
COC(N)C(=O)N[CH]C(C)=O: COC(N)C(=O)N[CH-]C(C)=O; 42.4
[CH2]C(=O)CNC(=O)C(N)OC: [CH2-]C(=O)CNC(=O)C(N)OC; 51.2
CO[C](N)C(=O)NCC1CC1: CO[C-](N)C(=O)NCC1CC1; 20.8
COC([NH])C(=O)NCC1CC1: COC([NH-])C(=O)NCC1CC1; 41.3
COC(N)C(=O)[N]CC1CC1: COC(N)C(=O)[N-]CC1CC1; 69.7
COC(N)C(=O)[N]CCl: COC(N)C(=O)[N-]CCl; 81.9
CO[C](N)C(=O)NCF: CO[C-](N)C(=O)NCF; 26.8
COC([NH])C(=O)NCF: COC([NH-])C(=O)NCF; 47.2
COC(N)C(=O)[N]CF: COC(N)C(=O)[N-]CF; 77.3
CO[C](N)C(=O)NCNC(C)=O: CO[C-](N)C(=O)NCNC(C)=O; 28.4
COC([NH])C(=O)NCNC(C)=O: COC([NH-])C(=O)NCNC(C)=O; 49.1
COC(N)C(=O)[N]CNC(C)=O: COC(N)C(=O)[N-]CNC(C)=O; 79.8
COC(N)C(=O)NC[N]C(C)=O: COC(N)C(=O)NC[N-]C(C)=O; 74.6
[CH2]C(=O)NCNC(=O)C(N)OC: [CH2-]C(=O)NCNC(=O)C(N)OC; 42.0
CO[C](N)C(=O)NCS: CO[C-](N)C(=O)NCS; 25.9
COC([NH])C(=O)NCS: COC([NH-])C(=O)NCS; 46.5
COC(N)C(=O)[N]CS: COC(N)C(=O)[N-]CS; 76.4
COC(N)C(=O)NC[S]: COC(N)C(=O)NC[S-]; 59.7
CO[C](N)C(=O)NCS(C)(=O)=O: CO[C-](N)C(=O)NCS(C)(=O)=O; 35.4
COC(N)C(=O)[N]CS(C)(=O)=O: COC(N)C(=O)[N-]CS(C)(=O)=O; 87.4
COC(N)C(=O)N[CH]S(C)(=O)=O: COC(N)C(=O)N[CH-]S(C)(=O)=O; 48.2
[CH2]S(=O)(=O)CNC(=O)C(N)OC: [CH2-]S(=O)(=O)CNC(=O)C(N)OC; 58.8
CO[C](N)C(=O)NCSC: CO[C-](N)C(=O)NCSC; 26.4
COC([NH])C(=O)NCSC: COC([NH-])C(=O)NCSC; 46.4
COC(N)C(=O)[N]CSC: COC(N)C(=O)[N-]CSC; 74.2